Reaction enthalpies from bond strengths (computed, isolated molecules, 298.15 K, bond dissociation enthalpies in kcal/mol, from a machine-learned potential, ±0.5 kcal/mol):

C#Cc1cscc1NC(C)=O + hydrogen, [H][H] -> acetaldehyde, CC=O + C#Cc1cscc1N; broken C-N in C#Cc1cscc1NC(C)=O 83.8, H-H in hydrogen, [H][H] 104.1; formed C-H in acetaldehyde, CC=O 89.1, N-H in C#Cc1cscc1N 89.0; ΔH 187.9 - 178.1 = 9.8 kcal/mol

O=CCCc1ccc(Cl)cc1 + hydrogen, [H][H] -> propanal, CCC=O + chlorobenzene, Clc1ccccc1; broken C-C in O=CCCc1ccc(Cl)cc1 103.3, H-H in hydrogen, [H][H] 104.1; formed C-H in propanal, CCC=O 101.7, C-H in chlorobenzene, Clc1ccccc1 113.4; ΔH 207.4 - 215.1 = -7.7 kcal/mol